# Electron affinities of radicals, calculated (gas phase, 298.15 K, machine-learned potential, ±0.5 kcal/mol)

radical: anion; electron affinity (kcal/mol)
C1CC2SCCC2[N]1: C1CC2SCCC2[N-]1; 24.3
C1CC2SCC2[N]1: C1CC2SCC2[N-]1; 28.1
C1CC2SCSCC2[N]1: C1CC2SCSCC2[N-]1; 28.8